Conformers, calculated (gas phase, atoms numbered as in the SMILES, hydrogens last, ±0.1 kcal/mol):

**COCON=O**

conformer	shape	energy above the lowest (kcal/mol)
1	C1-O2-C3-O4 68°; O2-C3-O4-N5 88°; C3-O4-N5-O6 -175°	0.00
2	C1-O2-C3-O4 72°; O2-C3-O4-N5 -102°; C3-O4-N5-O6 179°	0.37
3	C1-O2-C3-O4 -180°; O2-C3-O4-N5 -86°; C3-O4-N5-O6 176°	2.72

**C=C([C@H](Sc1ncc(N)nc1O)S(=O)(=O)c1nc[nH]n1)P(C)C**

conformer	shape	energy above the lowest (kcal/mol)
1	C1-C2-C3-S4 67°; C2-C3-S4-C5 147°; C3-S4-C5-N6 -55°; C7-C8-N9-H28 -24°; N10-C11-O12-H30 169°	0.00
2	C1-C2-C3-S4 64°; C2-C3-S4-C5 145°; C3-S4-C5-N6 -23°; C7-C8-N9-H28 -161°; N10-C11-O12-H30 1°	1.69
3	C1-C2-C3-S4 46°; C2-C3-S4-C5 154°; C3-S4-C5-N6 129°; C7-C8-N9-H28 28°; N10-C11-O12-H30 0°	3.29
4	C1-C2-C3-S4 -145°; C2-C3-S4-C5 80°; C3-S4-C5-N6 13°; C7-C8-N9-H28 26°; N10-C11-O12-H30 0°	4.82
5	C1-C2-C3-S4 -121°; C2-C3-S4-C5 74°; C3-S4-C5-N6 -107°; C7-C8-N9-H28 -23°; N10-C11-O12-H30 178°; hydrogen bond O12-H···N20 2.01 Å	5.64

**COC(=O)[C@@H]1C=C[C@H](C(N)=O)C=C1**

conformer	shape	energy above the lowest (kcal/mol)
1	C1-O2-C3-O4 -2°; O2-C3-C5-C6 -89°; C7-C8-C9-N10 -81°; C8-C9-N10-H21 7°; hydrogen bond N10-H···O4 2.06 Å	0.00
2	C1-O2-C3-O4 -1°; O2-C3-C5-C6 -99°; C7-C8-C9-N10 -77°; C8-C9-N10-H21 6°; hydrogen bond N10-H···O4 2.03 Å	0.01
3	C1-O2-C3-O4 0°; O2-C3-C5-C6 -117°; C7-C8-C9-N10 -62°; C8-C9-N10-H21 -179°; hydrogen bond N10-H···O4 2.01 Å	0.12
4	C1-O2-C3-O4 1°; O2-C3-C5-C6 74°; C7-C8-C9-N10 -76°; C8-C9-N10-H21 8°	1.91

**COC(=O)[C@@H]1C=C[C@@H](C(N)=O)C=C1**

conformer	shape	energy above the lowest (kcal/mol)
1	C1-O2-C3-O4 -1°; O2-C3-C5-C6 -59°; C7-C8-C9-N10 100°; C8-C9-N10-H21 -173°	0.00
2	C1-O2-C3-O4 -1°; O2-C3-C5-C6 -61°; C7-C8-C9-N10 -157°; C8-C9-N10-H21 179°	2.14
3	C1-O2-C3-O4 0°; O2-C3-C5-C6 -58°; C7-C8-C9-N10 -79°; C8-C9-N10-H21 -7°	2.32
4	C1-O2-C3-O4 0°; O2-C3-C5-C6 138°; C7-C8-C9-N10 -153°; C8-C9-N10-H21 -179°	2.87